Computed geometry (gas phase, Å, at the energy minimum):

11
CH6BrNOSi
O 0.4459 -0.9505 -0.3907
Br -2.3526 -0.7316 -0.4705
N 0.2869 1.9065 -0.3650
H 2.3635 0.5111 0.1424
H -0.7311 -1.7736 1.0816
H -0.6956 2.1163 -0.3049
H -0.7131 -2.5969 -0.5189
H 0.4595 0.3942 1.7134
Si 0.9081 0.4854 0.3125
C -0.6606 -1.6499 0.0035
H 0.6891 2.2891 -1.2034
SMILES: N[SiH2]OCBr